**Calculated effects of one substituent (gas phase, 298.15 K, from a machine-learned potential, ±0.5 kcal/mol)**

Bond dissociation enthalpy:

substituent: molecule | product | bond dissociation enthalpy (kcal/mol)
- nitro: CN(C)N1CCC([N+](=O)[O-])C1 | CN(C)N1[CH]CC([N+](=O)[O-])C1 + [H] | 92.0
- phenyl: CN(C)N1CCC(c2ccccc2)C1 | CN(C)N1[CH]CC(c2ccccc2)C1 + [H] | 90.8
- bromo: CN(C)N1CCC(Br)C1 | CN(C)N1[CH]CC(Br)C1 + [H] | 90.8
- methyl: CC1CCN(N(C)C)C1 | CC1C[CH]N(N(C)C)C1 + [H] | 90.2
- ethynyl: C#CC1CCN(N(C)C)C1 | C#CC1C[CH]N(N(C)C)C1 + [H] | 90.6
- chloro: CN(C)N1CCC(Cl)C1 | CN(C)N1[CH]CC(Cl)C1 + [H] | 91.9
- mercapto: CN(C)N1CCC(S)C1 | CN(C)N1[CH]CC(S)C1 + [H] | 90.5
- isopropyl: CC(C)C1CCN(N(C)C)C1 | CC(C)C1C[CH]N(N(C)C)C1 + [H] | 90.3
- carboxy: CN(C)N1CCC(C(=O)O)C1 | CN(C)N1[CH]CC(C(=O)O)C1 + [H] | 91.1
- carbamoyl: CN(C)N1CCC(C(N)=O)C1 | CN(C)N1[CH]CC(C(N)=O)C1 + [H] | 91.6
- acetamido: CC(=O)NC1CCN(N(C)C)C1 | CC(=O)NC1C[CH]N(N(C)C)C1 + [H] | 91.0
- aminomethyl: CN(C)N1CCC(CN)C1 | CN(C)N1[CH]CC(CN)C1 + [H] | 90.6
- methylthio: CSC1CCN(N(C)C)C1 | CSC1C[CH]N(N(C)C)C1 + [H] | 91.0
- amino: CN(C)N1CCC(N)C1 | CN(C)N1[CH]CC(N)C1 + [H] | 91.1
- tert-butyl: CN(C)N1CCC(C(C)(C)C)C1 | CN(C)N1[CH]CC(C(C)(C)C)C1 + [H] | 90.8
- benzyl: CN(C)N1CCC(Cc2ccccc2)C1 | CN(C)N1[CH]CC(Cc2ccccc2)C1 + [H] | 90.7
- cyano: CN(C)N1CCC(C#N)C1 | CN(C)N1[CH]CC(C#N)C1 + [H] | 91.0
- trifluoromethyl: CN(C)N1CCC(C(F)(F)F)C1 | CN(C)N1[CH]CC(C(F)(F)F)C1 + [H] | 91.6
- cyclopropyl: CN(C)N1CCC(C2CC2)C1 | CN(C)N1[CH]CC(C2CC2)C1 + [H] | 90.3
- fluoro: CN(C)N1CCC(F)C1 | CN(C)N1[CH]CC(F)C1 + [H] | 91.5
- H: CN(C)N1CCCC1 | CN(C)N1[CH]CCC1 + [H] | 90.5
- dimethylamino: CN(C)C1CCN(N(C)C)C1 | CN(C)C1C[CH]N(N(C)C)C1 + [H] | 90.6
- ethyl: CCC1CCN(N(C)C)C1 | CCC1C[CH]N(N(C)C)C1 + [H] | 90.4
- acetyl: CC(=O)C1CCN(N(C)C)C1 | CC(=O)C1C[CH]N(N(C)C)C1 + [H] | 91.5
- acetoxy: CC(=O)OC1CCN(N(C)C)C1 | CC(=O)OC1C[CH]N(N(C)C)C1 + [H] | 92.0
- hydroxymethyl: CN(C)N1CCC(CO)C1 | CN(C)N1[CH]CC(CO)C1 + [H] | 92.1
- hydroxy: CN(C)N1CCC(O)C1 | CN(C)N1[CH]CC(O)C1 + [H] | 91.9
- formyl: CN(C)N1CCC(C=O)C1 | CN(C)N1[CH]CC(C=O)C1 + [H] | 91.3
- methoxy: COC1CCN(N(C)C)C1 | COC1C[CH]N(N(C)C)C1 + [H] | 91.3
- vinyl: C=CC1CCN(N(C)C)C1 | C=CC1C[CH]N(N(C)C)C1 + [H] | 90.4
- methylsulfonyl: CN(C)N1CCC(S(C)(=O)=O)C1 | CN(C)N1[CH]CC(S(C)(=O)=O)C1 + [H] | 91.2
- methoxycarbonyl: COC(=O)C1CCN(N(C)C)C1 | COC(=O)C1C[CH]N(N(C)C)C1 + [H] | 91.3

Deprotonation enthalpy:

substituent: molecule | product | deprotonation enthalpy (kcal/mol)
- 4-aminophenyl: CCCC(=O)N(C)Cc1ccc(N)cc1 | CC[CH-]C(=O)N(C)Cc1ccc(N)cc1 | 371.7
- hydroxymethyl: CCCC(=O)N(C)CCO | CC[CH-]C(=O)N(C)CCO | 364.0
- trifluoromethyl: CCCC(=O)N(C)CC(F)(F)F | CC[CH-]C(=O)N(C)CC(F)(F)F | 367.4
- methoxy: CCCC(=O)N(C)COC | CC[CH-]C(=O)N(C)COC | 369.1
- cyclopropyl: CCCC(=O)N(C)CC1CC1 | CC[CH-]C(=O)N(C)CC1CC1 | 373.2
- nitro: CCCC(=O)N(C)C[N+](=O)[O-] | CC[CH-]C(=O)N(C)C[N+](=O)[O-] | 361.2
- hydroxy: CCCC(=O)N(C)CO | CC[CH-]C(=O)N(C)CO | 366.6
- formyl: CCCC(=O)N(C)CC=O | CC[CH-]C(=O)N(C)CC=O | 367.7
- phenoxy: CCCC(=O)N(C)COc1ccccc1 | CC[CH-]C(=O)N(C)COc1ccccc1 | 364.4
- fluoro: CCCC(=O)N(C)CF | CC[CH-]C(=O)N(C)CF | 368.6
- dimethylamino: CCCC(=O)N(C)CN(C)C | CC[CH-]C(=O)N(C)CN(C)C | 372.0
- aminomethyl: CCCC(=O)N(C)CCN | CC[CH-]C(=O)N(C)CCN | 370.5
- methyl: CCCC(=O)N(C)CC | CC[CH-]C(=O)N(C)CC | 374.6
- methylsulfonyl: CCCC(=O)N(C)CS(C)(=O)=O | CC[CH-]C(=O)N(C)CS(C)(=O)=O | 358.3
- 2-oxopropyl: CCCC(=O)N(C)CCC(C)=O | CC[CH-]C(=O)N(C)CCC(C)=O | 371.8
- tert-butyl: CCCC(=O)N(C)CC(C)(C)C | CC[CH-]C(=O)N(C)CC(C)(C)C | 373.0
- mercapto: CCCC(=O)N(C)CS | CC[CH-]C(=O)N(C)CS | 366.9
- acetamido: CCCC(=O)N(C)CNC(C)=O | CC[CH-]C(=O)N(C)CNC(C)=O | 365.4
- phenyl: CCCC(=O)N(C)Cc1ccccc1 | CC[CH-]C(=O)N(C)Cc1ccccc1 | 370.1
- ethyl: CCCC(=O)N(C)CCC | CC[CH-]C(=O)N(C)CCC | 374.3
- isopropyl: CCCC(=O)N(C)CC(C)C | CC[CH-]C(=O)N(C)CC(C)C | 373.8
- methoxycarbonyl: CCCC(=O)N(C)CC(=O)OC | CC[CH-]C(=O)N(C)CC(=O)OC | 371.0
- benzyl: CCCC(=O)N(C)CCc1ccccc1 | CC[CH-]C(=O)N(C)CCc1ccccc1 | 372.0
- cyano: CCCC(=O)N(C)CC#N | CC[CH-]C(=O)N(C)CC#N | 363.4
- acetoxy: CCCC(=O)N(C)COC(C)=O | CC[CH-]C(=O)N(C)COC(C)=O | 366.3
- amino: CCCC(=O)N(C)CN | CC[CH-]C(=O)N(C)CN | 373.2
- ethynyl: C#CCN(C)C(=O)CCC | C#CCN(C)C(=O)[CH-]CC | 370.7
- vinyl: C=CCN(C)C(=O)CCC | C=CCN(C)C(=O)[CH-]CC | 373.2
- trifluoromethoxy: CCCC(=O)N(C)COC(F)(F)F | CC[CH-]C(=O)N(C)COC(F)(F)F | 361.7
- acetyl: CCCC(=O)N(C)CC(C)=O | CC[CH-]C(=O)N(C)CC(C)=O | 367.3
- 2-furyl: CCCC(=O)N(C)Cc1ccco1 | CC[CH-]C(=O)N(C)Cc1ccco1 | 370.3
- H: CCCC(=O)N(C)C | CC[CH-]C(=O)N(C)C | 374.5
- carbamoyl: CCCC(=O)N(C)CC(N)=O | CC[CH-]C(=O)N(C)CC(N)=O | 362.5
- methylthio: CCCC(=O)N(C)CSC | CC[CH-]C(=O)N(C)CSC | 368.7

- mercapto: Sc1cc(C2CC2)n[nH]1 | Sc1cc(C2CC2)n[n-]1 | 346.6
- methylsulfonyl: CS(=O)(=O)c1cc(C2CC2)n[nH]1 | CS(=O)(=O)c1cc(C2CC2)n[n-]1 | 334.3
- ethyl: CCc1cc(C2CC2)n[nH]1 | CCc1cc(C2CC2)n[n-]1 | 353.4
- benzyl: c1ccc(Cc2cc(C3CC3)n[nH]2)cc1 | c1ccc(Cc2cc(C3CC3)n[n-]2)cc1 | 349.9
- vinyl: C=Cc1cc(C2CC2)n[nH]1 | C=Cc1cc(C2CC2)n[n-]1 | 348.2
- methylthio: CSc1cc(C2CC2)n[nH]1 | CSc1cc(C2CC2)n[n-]1 | 347.3
- H: c1cc(C2CC2)n[nH]1 | c1cc(C2CC2)n[n-]1 | 353.7
- 4-cyanophenyl: N#Cc1ccc(-c2cc(C3CC3)n[nH]2)cc1 | N#Cc1ccc(-c2cc(C3CC3)n[n-]2)cc1 | 335.3
- ethynyl: C#Cc1cc(C2CC2)n[nH]1 | C#Cc1cc(C2CC2)n[n-]1 | 345.7
- aminomethyl: NCc1cc(C2CC2)n[nH]1 | NCc1cc(C2CC2)n[n-]1 | 351.3
- allyl: C=CCc1cc(C2CC2)n[nH]1 | C=CCc1cc(C2CC2)n[n-]1 | 352.0
- carboxy: O=C(O)c1cc(C2CC2)n[nH]1 | O=C(O)c1cc(C2CC2)n[n-]1 | 343.6
- methoxycarbonyl: COC(=O)c1cc(C2CC2)n[nH]1 | COC(=O)c1cc(C2CC2)n[n-]1 | 345.5